# Calculated electron affinities of radicals (isolated molecules, 298.15 K, machine-learned potential, ±0.4 kcal/mol)

| radical | anion | electron affinity (kcal/mol) |
| --- | --- | --- |
| [O]CC=CP | [O-]CC=CP | 55.2 |